Conformers of O=C(O)CCOC(=O)OCCO, calculated (isolated molecules, atoms numbered as in the SMILES, hydrogens last, ±0.004 eV)

conformer	shape	relative energy (eV)
1	O1-C2-O3-H13 0°; O1-C2-C4-C5 0°; C2-C4-C5-O6 -175°; C4-C5-O6-C7 -79°; C5-O6-C7-O8 1°	0.000
2	O1-C2-O3-H13 0°; O1-C2-C4-C5 22°; C2-C4-C5-O6 70°; C4-C5-O6-C7 -173°; C5-O6-C7-O8 -2°	0.005
3	O1-C2-O3-H13 0°; O1-C2-C4-C5 20°; C2-C4-C5-O6 70°; C4-C5-O6-C7 -176°; C5-O6-C7-O8 -1°; hydrogen bond O12-H···O8 1.92 Å	0.006
4	O1-C2-O3-H13 -1°; O1-C2-C4-C5 -28°; C2-C4-C5-O6 -68°; C4-C5-O6-C7 -81°; C5-O6-C7-O8 -1°	0.007
5	O1-C2-O3-H13 0°; O1-C2-C4-C5 0°; C2-C4-C5-O6 -175°; C4-C5-O6-C7 -79°; C5-O6-C7-O8 1°	0.020